## Bond dissociation enthalpies (computed, gas phase, 298.15 K, ±2 kJ/mol)

### C=CC1CC(Cl)OC1=O

{"bond": "C-C", "radicals_formed": "vinyl radical ([CH]=C) + O=C1[CH]CC(Cl)O1", "bond_dissociation_enthalpy_kj_per_mol": 400.4}
{"bond": "C-Cl", "radicals_formed": "C=CC1C[CH]OC1=O + chlorine atom ([Cl])", "bond_dissociation_enthalpy_kj_per_mol": 349.9}
{"bond": "C-H", "radicals_formed": "[CH]=CC1CC(Cl)OC1=O + hydrogen atom ([H])", "bond_dissociation_enthalpy_kj_per_mol": 464.4}
{"bond": "C-H", "radicals_formed": "C=[C]C1CC(Cl)OC1=O + hydrogen atom ([H])", "bond_dissociation_enthalpy_kj_per_mol": 455.8}
{"bond": "C-H", "radicals_formed": "C=C[C]1CC(Cl)OC1=O + hydrogen atom ([H])", "bond_dissociation_enthalpy_kj_per_mol": 336.1}
{"bond": "C-H", "radicals_formed": "C=CC1[CH]C(Cl)OC1=O + hydrogen atom ([H])", "bond_dissociation_enthalpy_kj_per_mol": 418.4}
{"bond": "C-H", "radicals_formed": "C=CC1C[C](Cl)OC1=O + hydrogen atom ([H])", "bond_dissociation_enthalpy_kj_per_mol": 410.0}

### C=CC1CC(N(C)C)OC1=O

{"bond": "C-C", "radicals_formed": "vinyl radical ([CH]=C) + CN(C)C1C[CH]C(=O)O1", "bond_dissociation_enthalpy_kj_per_mol": 394.1}
{"bond": "C-N", "radicals_formed": "C=CC1C[CH]OC1=O + C[N]C", "bond_dissociation_enthalpy_kj_per_mol": 348.9}
{"bond": "C-N", "radicals_formed": "C=CC1CC([N]C)OC1=O + methyl radical ([CH3])", "bond_dissociation_enthalpy_kj_per_mol": 339.1}
{"bond": "C-H", "radicals_formed": "[CH]=CC1CC(N(C)C)OC1=O + hydrogen atom ([H])", "bond_dissociation_enthalpy_kj_per_mol": 464.5}
{"bond": "C-H", "radicals_formed": "C=[C]C1CC(N(C)C)OC1=O + hydrogen atom ([H])", "bond_dissociation_enthalpy_kj_per_mol": 454.4}
{"bond": "C-H", "radicals_formed": "C=C[C]1CC(N(C)C)OC1=O + hydrogen atom ([H])", "bond_dissociation_enthalpy_kj_per_mol": 329.1}
{"bond": "C-H", "radicals_formed": "C=CC1[CH]C(N(C)C)OC1=O + hydrogen atom ([H])", "bond_dissociation_enthalpy_kj_per_mol": 412.1}
{"bond": "C-H", "radicals_formed": "C=CC1C[C](N(C)C)OC1=O + hydrogen atom ([H])", "bond_dissociation_enthalpy_kj_per_mol": 394.2}
{"bond": "C-H", "radicals_formed": "[CH2]N(C)C1CC(C=C)C(=O)O1 + hydrogen atom ([H])", "bond_dissociation_enthalpy_kj_per_mol": 396.5}